# Reaction enthalpies from bond strengths (computed, gas phase, 298.15 K, bond dissociation enthalpies in kJ/mol, from a machine-learned potential, ±2 kJ/mol)

O=CCC(Cl)C(F)F + hydrogen ([H][H]) → O=CCCC(F)F + hydrogen chloride (Cl): ΔH -76 kJ/mol
  broken: C-Cl in O=CCC(Cl)C(F)F 345, H-H in hydrogen ([H][H]) 435
  formed: C-H in O=CCCC(F)F 425, Cl-H in hydrogen chloride (Cl) 431

O=[N+]([O-])CC(Cl)CF + ammonia (N) → NCF + O=[N+]([O-])CCCl: ΔH 12 kJ/mol
  broken: C-C in O=[N+]([O-])CC(Cl)CF 372, N-H in ammonia (N) 449
  formed: C-N in NCF 401, C-H in O=[N+]([O-])CCCl 408